# Bond lengths and angles (computed, isolated molecules, atoms numbered as in the SMILES, hydrogens last)

## [O-][N+]#Cc1ccc(Cl)cc1

bond,length (Å)
O1-N2,1.209
N2#C3,1.162
C3-C4,1.428
C4:C5,1.398
C5:C6,1.386
C6:C7,1.389
C7-Cl8,1.726
C7:C9,1.389
C9:C10,1.386
C10:C4,1.398
C5-H11,1.080
C6-H12,1.079
C9-H13,1.079
C10-H14,1.080

angle,value (degrees)
O1-N2-C3,179.9
N2-C3-C4,179.4
C3-C4-C5,120.2
C3-C4-C10,120.1
C5-C4-C10,119.7
C4-C5-C6,120.2
C5-C6-C7,119.4
C6-C7-Cl8,119.4
C6-C7-C9,121.2
Cl8-C7-C9,119.4
C7-C9-C10,119.4
C9-C10-C4,120.2

## C1=NNCC1

bond,length (Å)
C1=N2,1.280
N2-N3,1.402
N3-C4,1.471
C4-C5,1.527
C5-C1,1.506
C1-H6,1.079
N3-H7,1.008
C4-H8,1.095
C4-H9,1.086
C5-H10,1.087
C5-H11,1.093

angle,value (degrees)
N2-C1-C5,113.5
C1-N2-N3,108.1
N2-N3-C4,107.7
N3-C4-C5,101.2
C4-C5-C1,99.2

## CC[C@H]1C[C@H]2COCCC[C@@H]2[C@H]1[C@@H](O)c1cnncn1

bond,length (Å)
C1-C2,1.524
C2-C3,1.524
C3-C4,1.529
C4-C5,1.526
C5-C6,1.523
C6-O7,1.415
O7-C8,1.419
C8-C9,1.521
C9-C10,1.525
C10-C11,1.526
C11-C12,1.552
C12-C13,1.532
C13-O14,1.420
C13-C15,1.506
C15:C16,1.400
C16:N17,1.326
N17:N18,1.335
N18:C19,1.327
C19:N20,1.338
C12-C3,1.554
N20:C15,1.323
C11-C5,1.535
C1-H21,1.089
C1-H22,1.091
C1-H23,1.089
C2-H24,1.092
C2-H25,1.091
C3-H26,1.097
C4-H27,1.090
C4-H28,1.095
C5-H29,1.095
C6-H30,1.091
C6-H31,1.096
C8-H32,1.095
C8-H33,1.090
C9-H34,1.092
C9-H35,1.093
C10-H36,1.095
C10-H37,1.093
C11-H38,1.099
C12-H39,1.091
C13-H40,1.099
O14-H41,0.959
C16-H42,1.078
C19-H43,1.081

angle,value (degrees)
C1-C2-C3,112.3
C2-C3-C4,115.0
C2-C3-C12,117.8
C4-C3-C12,104.0
C3-C4-C5,103.1
C4-C5-C6,113.7
C4-C5-C11,104.2
C6-C5-C11,114.1
C5-C6-O7,114.6
C6-O7-C8,115.3
O7-C8-C9,111.0
C8-C9-C10,115.0
C9-C10-C11,114.6
C10-C11-C12,112.4

## CC[C@H]1C[C@@H]2COCCC[C@H]2[C@H]1[C@H](O)c1cnncn1

bond,length (Å)
C1-C2,1.523
C2-C3,1.521
C3-C4,1.542
C4-C5,1.541
C5-C6,1.515
C6-O7,1.415
O7-C8,1.415
C8-C9,1.523
C9-C10,1.541
C10-C11,1.524
C11-C12,1.542
C12-C13,1.536
C13-O14,1.407
C13-C15,1.509
C15:C16,1.403
C16:N17,1.321
N17:N18,1.340
N18:C19,1.323
C19:N20,1.341
C12-C3,1.544
N20:C15,1.320
C11-C5,1.539
C1-H21,1.089
C1-H22,1.089
C1-H23,1.091
C2-H24,1.094
C2-H25,1.093
C3-H26,1.096
C4-H27,1.090
C4-H28,1.092
C5-H29,1.090
C6-H30,1.099
C6-H31,1.090
C8-H32,1.095
C8-H33,1.091
C9-H34,1.093
C9-H35,1.090
C10-H36,1.091
C10-H37,1.092
C11-H38,1.098
C12-H39,1.095
C13-H40,1.098
O14-H41,0.967
C16-H42,1.081
C19-H43,1.081

angle,value (degrees)
C1-C2-C3,112.0
C2-C3-C4,113.9
C2-C3-C12,116.5
C4-C3-C12,104.9
C3-C4-C5,106.4
C4-C5-C6,112.5
C4-C5-C11,105.4
C6-C5-C11,114.1
C5-C6-O7,113.7
C6-O7-C8,113.5
O7-C8-C9,114.6
C8-C9-C10,116.9
C9-C10-C11,114.7
C10-C11-C12,118.1